## Effects of one substituent, computed (isolated molecules, 298.15 K, from a machine-learned potential, ±2 kJ/mol)

### Bond dissociation enthalpy

| substituent | molecule | product | bond dissociation enthalpy (kJ/mol) |
| --- | --- | --- | --- |
| dimethylamino | C=CCC(=O)N(C)CN(C)C | C=CCC(=O)[N]C + [CH2]N(C)C | 353.1 |
| acetyl | C=CCC(=O)N(C)CC(C)=O | C=CCC(=O)[N]C + [CH2]C(C)=O | 357.5 |
| mercapto | C=CCC(=O)N(C)CS | C=CCC(=O)[N]C + [CH2]S | 359.4 |
| methoxycarbonyl | C=CCC(=O)N(C)CC(=O)OC | C=CCC(=O)[N]C + [CH2]C(=O)OC | 362.8 |
| cyclopropyl | C=CCC(=O)N(C)CC1CC1 | C=CCC(=O)[N]C + [CH2]C1CC1 | 368.0 |
| ethyl | C=CCC(=O)N(C)CCC | C=CCC(=O)[N]C + [CH2]CC | 377.9 |
| methoxy | C=CCC(=O)N(C)COC | C=CCC(=O)[N]C + [CH2]OC | 379.4 |
| chloro | C=CCC(=O)N(C)CCl | C=CCC(=O)[N]C + [CH2]Cl | 380.3 |
| acetoxy | C=CCC(=O)N(C)COC(C)=O | C=CCC(=O)[N]C + [CH2]OC(C)=O | 384.1 |
| bromo | C=CCC(=O)N(C)CBr | C=CCC(=O)[N]C + [CH2]Br | 386.8 |
| benzyl | C=CCC(=O)N(C)CCc1ccccc1 | C=CCC(=O)[N]C + [CH2]Cc1ccccc1 | 388.8 |
| fluoro | C=CCC(=O)N(C)CF | C=CCC(=O)[N]C + [CH2]F | 401.8 |

### Deprotonation enthalpy

| substituent | molecule | product | deprotonation enthalpy (kJ/mol) |
| --- | --- | --- | --- |
| nitro | O=[N+]([O-])Cc1ccccc1 | O=[N+]([O-])[CH-]c1ccccc1 | 1430.5 |
| formyl | O=CCc1ccccc1 | O=C[CH-]c1ccccc1 | 1452.2 |
| methoxycarbonyl | COC(=O)Cc1ccccc1 | COC(=O)[CH-]c1ccccc1 | 1475.5 |
| methylsulfonyl | CS(=O)(=O)Cc1ccccc1 | CS(=O)(=O)[CH-]c1ccccc1 | 1475.6 |
| carbamoyl | NC(=O)Cc1ccccc1 | NC(=O)[CH-]c1ccccc1 | 1494.5 |
| methylsulfinyl | CS(=O)Cc1ccccc1 | CS(=O)[CH-]c1ccccc1 | 1509.8 |

### Loss of hydrogen from the alcohol

| substituent | molecule | product | reaction enthalpy (kJ/mol) |
| --- | --- | --- | --- |
| methyl | CCC(O)COOC | CCC(=O)COOC + [H][H] | 67.5 |
| H | COOCC(C)O | COOCC(C)=O + [H][H] | 68.5 |
| carboxy | COOCC(O)CC(=O)O | COOCC(=O)CC(=O)O + [H][H] | 76.7 |
| methoxy | COCC(O)COOC | COCC(=O)COOC + [H][H] | 78.1 |
| bromo | COOCC(O)CBr | COOCC(=O)CBr + [H][H] | 79.6 |
| cyano | COOCC(O)CC#N | COOCC(=O)CC#N + [H][H] | 80.9 |